**Conformers, calculated (isolated molecules, atoms numbered as in the SMILES, hydrogens last, ±0.004 eV)**

**N#CC[C@H]1C=C[C@@H](S)C=C1**

| conformer | shape | relative energy (eV) |
| --- | --- | --- |
| 1 | C2-C3-C4-C5 -62°; C6-C7-S8-H17 63° | 0.000 |
| 2 | C2-C3-C4-C5 61°; C6-C7-S8-H17 63° | 0.055 |
| 3 | C2-C3-C4-C5 61°; C6-C7-S8-H17 -69° | 0.108 |
| 4 | C2-C3-C4-C5 175°; C6-C7-S8-H17 -70° | 0.109 |
| 5 | C2-C3-C4-C5 -64°; C6-C7-S8-H17 -84° | 0.166 |

**N#CC[C@H]1C=C[C@H](S)C=C1**

| conformer | shape | relative energy (eV) |
| --- | --- | --- |
| 1 | C2-C3-C4-C5 175°; C6-C7-S8-H17 -65° | 0.000 |
| 2 | C2-C3-C4-C5 -63°; C6-C7-S8-H17 -65° | 0.012 |
| 3 | C2-C3-C4-C5 60°; C6-C7-S8-H17 164° | 0.069 |
| 4 | C2-C3-C4-C5 60°; C6-C7-S8-H17 72° | 0.069 |
| 5 | C2-C3-C4-C5 -63°; C6-C7-S8-H17 74° | 0.079 |

**CC(=O)N[C@@]12CCCC[C@@]1([Si](C)(C)C)NCO2**

| conformer | shape | relative energy (eV) |
| --- | --- | --- |
| 1 | C1-C2-N4-C5 -173°; C2-N4-C5-C6 -156°; C9-C10-Si11-C12 160°; N4 on C5 axial; O17 on C5 equatorial; Si11 on C10 axial; N15 on C10 equatorial; hydrogen bond N15-H···O3 1.91 Å | 0.000 |
| 2 | C1-C2-N4-C5 167°; C2-N4-C5-C6 53°; C9-C10-Si11-C12 -164°; N4 on C5 axial; O17 on C5 equatorial; Si11 on C10 axial; N15 on C10 equatorial | 0.029 |
| 3 | C1-C2-N4-C5 -1°; C2-N4-C5-C6 69°; C9-C10-Si11-C12 41°; N4 on C5 axial; O17 on C5 equatorial; Si11 on C10 axial; N15 on C10 equatorial | 0.039 |
| 4 | C1-C2-N4-C5 -21°; C2-N4-C5-C6 75°; C9-C10-Si11-C12 43°; N4 on C5 axial; O17 on C5 equatorial; Si11 on C10 axial; N15 on C10 equatorial | 0.101 |
| 5 | C1-C2-N4-C5 -171°; C2-N4-C5-C6 -160°; C9-C10-Si11-C12 66°; hydrogen bond N15-H···O3 1.91 Å | 0.175 |

**CC(=O)[C@@H]1C=CCC[C@@H]1CCO**

| conformer | shape | relative energy (eV) |
| --- | --- | --- |
| 1 | C1-C2-C4-C5 -172°; C8-C9-C10-C11 57°; C9-C10-C11-O12 57°; C10-C11-O12-H28 176° | 0.000 |
| 2 | C1-C2-C4-C5 -149°; C8-C9-C10-C11 132°; C9-C10-C11-O12 60°; C10-C11-O12-H28 59° | 0.006 |
| 3 | C1-C2-C4-C5 -166°; C8-C9-C10-C11 157°; C9-C10-C11-O12 -55°; C10-C11-O12-H28 -174° | 0.026 |
| 4 | C1-C2-C4-C5 -79°; C8-C9-C10-C11 72°; C9-C10-C11-O12 62°; C10-C11-O12-H28 180° | 0.027 |
| 5 | C1-C2-C4-C5 -172°; C8-C9-C10-C11 56°; C9-C10-C11-O12 60°; C10-C11-O12-H28 -73° | 0.040 |

**C#C[C@@H]1NCCC[C@@H]1[C@@H](O)C1CC1**

| conformer | shape | relative energy (eV) |
| --- | --- | --- |
| 1 | C7-C8-C9-O10 -66°; C8-C9-O10-H25 177°; C8-C9-C11-C12 152°; C2 on C3 equatorial; C9 on C8 axial; hydrogen bond N4-H···O10 2.25 Å | 0.000 |
| 2 | C7-C8-C9-O10 57°; C8-C9-O10-H25 -64°; C8-C9-C11-C12 94°; C2 on C3 axial; C9 on C8 equatorial | 0.004 |
| 3 | C7-C8-C9-O10 61°; C8-C9-O10-H25 53°; C8-C9-C11-C12 -152°; C2 on C3 axial; C9 on C8 equatorial | 0.036 |
| 4 | C7-C8-C9-O10 -68°; C8-C9-O10-H25 -157°; C8-C9-C11-C12 -92°; C2 on C3 equatorial; C9 on C8 axial; hydrogen bond N4-H···O10 2.26 Å | 0.062 |
| 5 | C7-C8-C9-O10 -59°; C8-C9-O10-H25 -31°; C8-C9-C11-C12 154°; hydrogen bond O10-H···N4 2.02 Å | 0.090 |

**C#C[C@@H]1NCCC[C@@H]1[C@H](O)C1CC1**

| conformer | shape | relative energy (eV) |
| --- | --- | --- |
| 1 | C7-C8-C9-O10 -178°; C8-C9-O10-H25 -170°; C8-C9-C11-C12 -95°; C2 on C3 axial; C9 on C8 equatorial | 0.000 |
| 2 | C7-C8-C9-O10 -54°; C8-C9-O10-H25 -48°; C8-C9-C11-C12 95°; C2 on C3 axial; C9 on C8 equatorial | 0.048 |
| 3 | C7-C8-C9-O10 -179°; C8-C9-O10-H25 -171°; C8-C9-C11-C12 -164°; C2 on C3 axial; C9 on C8 equatorial | 0.086 |
| 4 | C7-C8-C9-O10 179°; C8-C9-O10-H25 160°; C8-C9-C11-C12 75°; C2 on C3 axial; C9 on C8 equatorial | 0.145 |
| 5 | C7-C8-C9-O10 80°; C8-C9-O10-H25 -56°; C8-C9-C11-C12 164°; C2 on C3 axial; C9 on C8 equatorial | 0.206 |